## Isomers, computed (isolated molecules, 298.15 K)

### C9H7N3O2 (±0.2 kcal/mol)

isomer,relative enthalpy (kcal/mol)
N#Cc1ccc(C/N=C/[N+](=O)[O-])cc1,0.0
N#Cc1ccc(C/N=C\[N+](=O)[O-])cc1,0.6

### C8H13NO2 (±0.5 kcal/mol)

isomer,relative enthalpy (kcal/mol)
CC[C@H]1CC(=O)N(C(C)=O)C1,0.0
COC(=O)[C@H]1CCC=C1CN,29.8
CC(=O)CC(=O)/C=C/CCN,37.9
C=CCC(=O)CCC(=O)CN,39.5
C=CC[C@H](O)/C=C\C(=O)CN,55.0
CC#CCC(=N)OCCCO,64.7

### C9H13N3O2 (±0.2 kcal/mol)

isomer,relative enthalpy (kcal/mol)
CO[C@H]1Cc2cncnc2C[C@H]1NO,0.0
CO[C@H]1Cc2cncnc2C[C@@H]1NO,0.4